Bond dissociation enthalpies of CC1OCNCC1OC(F)(F)F (computed, gas phase, 298.15 K, ±2 kJ/mol):

bond	radicals formed	bond dissociation enthalpy (kJ/mol)
C-C	[CH3] + FC(F)(F)OC1[CH]OCNC1	369
C-H	C[C]1OCNCC1OC(F)(F)F + [H]	394
C-H	CC1OCN[CH]C1OC(F)(F)F + [H]	399
C-H	CC1O[CH]NCC1OC(F)(F)F + [H]	408
N-H	CC1OC[N]CC1OC(F)(F)F + [H]	417
C-O	CC1[CH]CNCO1 + [O]C(F)(F)F	424
C-H	CC1OCNC[C]1OC(F)(F)F + [H]	424
C-O	CC1OCNCC1[O] + F[C](F)F	428
C-H	[CH2]C1OCNCC1OC(F)(F)F + [H]	432
C-F	CC1OCNCC1O[C](F)F + [F]	536